# Computed electron affinities of radicals (gas phase, 298.15 K, from a machine-learned potential, ±0.6 kcal/mol)

| radical | anion | electron affinity (kcal/mol) |
| --- | --- | --- |
| [CH2]S(=O)(=O)c1c[nH]c2cc(Cl)ccc12 | [CH2-]S(=O)(=O)c1c[nH]c2cc(Cl)ccc12 | 54.5 |
| CS(=O)(=O)C1=C[N]c2cc(Cl)ccc21 | CS(=O)(=O)c1c[n-]c2cc(Cl)ccc12 | 83.4 |
| [S]C1CCN(S)CC1 | [S-]C1CCN(S)CC1 | 54.2 |
| [S]N1CCC(S)CC1 | [S-]N1CCC(S)CC1 | 35.0 |
| CC[CH]C(=O)c1cccc(-c2ccccc2)c1 | CC[CH-]C(=O)c1cccc(-c2ccccc2)c1 | 47.5 |